Tautomers, computed (isolated molecules, 298.15 K, from a machine-learned potential, ±0.5 kcal/mol)

{"tautomer_a": "C=CC=C(O)NCOC(C)=O", "tautomer_b": "C=CCC(=O)NCOC(C)=O", "delta_h_a_to_b_kcal_per_mol": -19.8, "delta_g_a_to_b_kcal_per_mol": -19.8, "b_at_equilibrium": ">99"}
{"tautomer_a": "C=CCC(=O)NCOC(=C)O", "tautomer_b": "C=CCC(=O)NCOC(C)=O", "delta_h_a_to_b_kcal_per_mol": -25.1, "delta_g_a_to_b_kcal_per_mol": -26.6, "b_at_equilibrium": ">99"}
{"tautomer_a": "C=CC=C(O)NCOC(=C)O", "tautomer_b": "C=CCC(=O)NCOC(C)=O", "delta_h_a_to_b_kcal_per_mol": -45.3, "delta_g_a_to_b_kcal_per_mol": -45.9, "b_at_equilibrium": ">99"}
{"tautomer_a": "C=CCC(O)=NCOC(C)=O", "tautomer_b": "C=CCC(=O)NCOC(C)=O", "delta_h_a_to_b_kcal_per_mol": -13.3, "delta_g_a_to_b_kcal_per_mol": -14.2, "b_at_equilibrium": ">99"}
{"tautomer_a": "C=CC=C(O)NCOc1ccccc1", "tautomer_b": "C=CCC(=O)NCOc1ccccc1", "delta_h_a_to_b_kcal_per_mol": -19.6, "delta_g_a_to_b_kcal_per_mol": -19.6, "b_at_equilibrium": ">99"}
{"tautomer_a": "C=CCC(O)=NCOc1ccccc1", "tautomer_b": "C=CCC(=O)NCOc1ccccc1", "delta_h_a_to_b_kcal_per_mol": -13.2, "delta_g_a_to_b_kcal_per_mol": -13.6, "b_at_equilibrium": ">99"}
{"tautomer_a": "C=CC=C(O)NCP(C)C", "tautomer_b": "C=CCC(=O)NCP(C)C", "delta_h_a_to_b_kcal_per_mol": -20.8, "delta_g_a_to_b_kcal_per_mol": -21.1, "b_at_equilibrium": ">99"}
{"tautomer_a": "C=CCC(O)=NCP(C)C", "tautomer_b": "C=CCC(=O)NCP(C)C", "delta_h_a_to_b_kcal_per_mol": -14.4, "delta_g_a_to_b_kcal_per_mol": -14.4, "b_at_equilibrium": ">99"}
{"tautomer_a": "C=CC=C(O)NCS(C)(=O)=O", "tautomer_b": "C=CCC(=O)NCS(C)(=O)=O", "delta_h_a_to_b_kcal_per_mol": -19.8, "delta_g_a_to_b_kcal_per_mol": -20.6, "b_at_equilibrium": ">99"}
{"tautomer_a": "C=CCC(O)=NCS(C)(=O)=O", "tautomer_b": "C=CCC(=O)NCS(C)(=O)=O", "delta_h_a_to_b_kcal_per_mol": -11.4, "delta_g_a_to_b_kcal_per_mol": -12.2, "b_at_equilibrium": ">99"}
{"tautomer_a": "C=CCC(O)=NCc1ccccc1", "tautomer_b": "C=CCC(=O)NCc1ccccc1", "delta_h_a_to_b_kcal_per_mol": -13.9, "delta_g_a_to_b_kcal_per_mol": -14.4, "b_at_equilibrium": ">99"}
{"tautomer_a": "C=CC=C(O)NCc1ccccc1", "tautomer_b": "C=CCC(=O)NCc1ccccc1", "delta_h_a_to_b_kcal_per_mol": -19.7, "delta_g_a_to_b_kcal_per_mol": -19.7, "b_at_equilibrium": ">99"}
{"tautomer_a": "C=CCC=C(O)NC", "tautomer_b": "C=CCCC(=O)NC", "delta_h_a_to_b_kcal_per_mol": -23.1, "delta_g_a_to_b_kcal_per_mol": -24.3, "b_at_equilibrium": ">99"}
{"tautomer_a": "C=CCCC(O)=NC", "tautomer_b": "C=CCCC(=O)NC", "delta_h_a_to_b_kcal_per_mol": -13.7, "delta_g_a_to_b_kcal_per_mol": -14.1, "b_at_equilibrium": ">99"}